Bonds broken and formed, computed (isolated molecules, 298.15 K, bond dissociation enthalpies in kJ/mol, machine-learned potential, ±2 kJ/mol)

C=CCCC(C)C + C (methane) -> C=CC (propene) + CCC(C)C
Broken: C-C in C=CCCC(C)C 419.5, C-H in C (methane) 438.0
Formed: C-C in C=CC (propene) 423.0, C-H in CCC(C)C 423.4
ΔH = 857.5 - 846.4 = 11.1 kJ/mol

CC(=O)C=CC(C)C + S (hydrogen sulfide) -> CS (methanethiol) + CC(C)C=CC=O
Broken: C-C in CC(=O)C=CC(C)C 351.4, S-H in S (hydrogen sulfide) 380.5
Formed: C-S in CS (methanethiol) 311.1, C-H in CC(C)C=CC=O 377.7
ΔH = 731.9 - 688.8 = 43.1 kJ/mol

CC(C=O)OC(F)(F)F + O (water) -> CC(OC(F)(F)F)C(=O)O + [H][H] (hydrogen)
Broken: C-H in CC(C=O)OC(F)(F)F 378.7, O-H in O (water) 496.4
Formed: C-O in CC(OC(F)(F)F)C(=O)O 454.2, H-H in [H][H] (hydrogen) 435.4
ΔH = 875.1 - 889.6 = -14.5 kJ/mol